Bond dissociation enthalpy by substituent, calculated (isolated molecules, 298.15 K, ±3 kJ/mol)

{"substituent": "methoxycarbonyl", "molecule": "COC(=O)c1c[nH]c2cc(C#N)ccc12", "product": "COC(=O)c1[c][nH]c2cc(C#N)ccc12 + [H]", "bond_dissociation_enthalpy_kj_per_mol": 504}
{"substituent": "carboxy", "molecule": "N#Cc1ccc2c(C(=O)O)c[nH]c2c1", "product": "N#Cc1ccc2c(C(=O)O)[c][nH]c2c1 + [H]", "bond_dissociation_enthalpy_kj_per_mol": 505}
{"substituent": "formyl", "molecule": "N#Cc1ccc2c(C=O)c[nH]c2c1", "product": "N#Cc1ccc2c(C=O)[c][nH]c2c1 + [H]", "bond_dissociation_enthalpy_kj_per_mol": 501}
{"substituent": "aminomethyl", "molecule": "N#Cc1ccc2c(CN)c[nH]c2c1", "product": "N#Cc1ccc2c(CN)[c][nH]c2c1 + [H]", "bond_dissociation_enthalpy_kj_per_mol": 500}
{"substituent": "methyl", "molecule": "Cc1c[nH]c2cc(C#N)ccc12", "product": "Cc1[c][nH]c2cc(C#N)ccc12 + [H]", "bond_dissociation_enthalpy_kj_per_mol": 500}
{"substituent": "mercapto", "molecule": "N#Cc1ccc2c(S)c[nH]c2c1", "product": "N#Cc1ccc2c(S)[c][nH]c2c1 + [H]", "bond_dissociation_enthalpy_kj_per_mol": 504}
{"substituent": "methylsulfonyl", "molecule": "CS(=O)(=O)c1c[nH]c2cc(C#N)ccc12", "product": "CS(=O)(=O)c1[c][nH]c2cc(C#N)ccc12 + [H]", "bond_dissociation_enthalpy_kj_per_mol": 509}
{"substituent": "tert-butyl", "molecule": "CC(C)(C)c1c[nH]c2cc(C#N)ccc12", "product": "CC(C)(C)c1[c][nH]c2cc(C#N)ccc12 + [H]", "bond_dissociation_enthalpy_kj_per_mol": 498}